Computed vibrations (gas phase, harmonic)

C1CCN[C@H]2NCCCC[C@@H]2CC1, C11H22N2

Harmonic vibrations (cm^-1): 80, 86, 147, 174, 227, 241, 260, 280, 307, 333, 352, 375, 402, 435, 451, 492, 512, 534, 624, 656, 741, 763, 802, 817, 824, 841, 865, 890, 927, 931, 956, 976, 998, 1024, 1047, 1057, 1068, 1107, 1121, 1122, 1143, 1159, 1178, 1186, 1198, 1210, 1243, 1250, 1275, 1287, 1295, 1312, 1314, 1332, 1342, 1366, 1372, 1382, 1385, 1390, 1396, 1401, 1403, 1409, 1412, 1428, 1476, 1479, 1482, 1488, 1491, 1494, 1497, 1501, 1504, 1514, 1535, 2968, 2978, 2997, 3002, 3010, 3023, 3024, 3027, 3032, 3037, 3053, 3055, 3060, 3066, 3071, 3072, 3077, 3079, 3081, 3088, 3550, 3570
Zero-point energy: 8.945 eV
Entropy at 298.15 K (vibrations below 60 cm^-1 counted as 60): 442.5 J/(mol K)
Rotational constants (GHz): 1.213, 0.641, 0.523

C1CCN[C@H]2NCN[C@H]3CCCC[C@]23CC1, C13H25N3

Harmonic vibrations (cm^-1): 6, 94, 144, 155, 186, 202, 254, 268, 281, 302, 338, 347, 365, 381, 412, 427, 436, 454, 485, 512, 541, 570, 608, 632, 686, 755, 766, 775, 816, 834, 849, 862, 874, 880, 920, 936, 937, 964, 970, 1000, 1020, 1028, 1045, 1054, 1081, 1087, 1103, 1119, 1126, 1142, 1148, 1163, 1170, 1185, 1197, 1200, 1223, 1240, 1257, 1280, 1292, 1295, 1302, 1315, 1327, 1340, 1352, 1359, 1363, 1374, 1380, 1384, 1391, 1393, 1398, 1406, 1413, 1418, 1438, 1467, 1477, 1480, 1489, 1493, 1495, 1500, 1508, 1510, 1510, 1516, 1522, 1536, 2863, 2945, 2976, 2994, 3009, 3016, 3018, 3028, 3032, 3035, 3040, 3052, 3056, 3071, 3077, 3078, 3083, 3087, 3088, 3094, 3109, 3146, 3496, 3545, 3583
Zero-point energy: 10.418 eV
Entropy at 298.15 K (vibrations below 60 cm^-1 counted as 60): 476.0 J/(mol K)
Rotational constants (GHz): 0.785, 0.465, 0.400